Electron affinities of radicals (calculated, gas phase, 298.15 K, machine-learned potential, ±0.03 eV)

radical,anion,electron affinity (eV)
C#Cc1nc2ccc(NC([CH2])=O)cc2[nH]1,C#Cc1nc2ccc(NC([CH2-])=O)cc2[nH]1,2.072
C#Cc1nc2ccc([N]C(C)=O)cc2[nH]1,C#Cc1nc2ccc([N-]C(C)=O)cc2[nH]1,2.796
C#CC1=Nc2ccc(NC(C)=O)cc2[N]1,C#Cc1nc2ccc(NC(C)=O)cc2[n-]1,3.444
[C]#Cc1nc2ccc(NC(C)=O)cc2[nH]1,[C-]#Cc1nc2ccc(NC(C)=O)cc2[nH]1,3.523